Distorted molecules: calculated positions (Å), displacements from the relaxed shape (Å), forces (eV/Å, ±0.009) and work on the way back, half of force times distance (eV); atoms in the order of the SMILES, hydrogens last

C=C(C)/C(Cc1ccccc1)=N\C

atom x y z dx dy dz Fx Fy Fz work
C1 1.981 -0.143 1.948 0.012 -0.019 -0.028 -5.656 0.194 -1.887 0.009
C2 1.008 0.506 1.111 0.057 0.081 -0.199 -0.519 -12.397 11.131 1.624
C3 1.070 1.574 0.429 -0.040 -0.029 0.035 4.943 9.774 -6.504 0.354
C4 -0.426 -0.238 1.323 0.002 -0.084 -0.100 -2.615 8.626 5.649 0.647
C5 -0.642 -1.422 0.728 0.040 -0.005 0.094 -2.371 -7.057 -4.677 0.250
C6 -0.480 -1.289 -0.857 0.033 -0.122 -0.013 -4.612 3.334 2.430 0.295
C7 0.581 -1.622 -1.532 -0.054 -0.049 -0.011 4.842 -1.548 -2.373 0.080
C8 0.800 -1.329 -2.900 -0.007 -0.054 -0.030 -0.242 0.690 -0.634 0.008
C9 -0.176 -0.636 -3.585 -0.004 -0.068 -0.028 2.083 -0.465 -1.074 -0.027
C10 -1.248 -0.262 -2.898 0.077 -0.100 -0.009 -4.624 3.068 1.627 0.339
C11 -1.455 -0.425 -1.558 0.036 0.033 -0.016 3.483 -3.809 0.610 0.005
N12 -1.556 0.338 2.135 -0.163 -0.015 0.053 6.487 -1.574 -2.954 0.595
C13 -1.136 1.571 2.876 0.034 0.002 0.029 -4.778 1.186 -1.758 0.106
H14 2.936 0.110 1.929 -0.032 -0.173 0.030 4.153 1.705 -0.241 0.218
H15 1.824 -1.000 2.624 -0.001 -0.017 0.007 -0.672 0.404 -0.792 0.006
H16 0.512 2.449 0.602 0.062 0.030 -0.092 -1.506 0.616 0.761 0.072
H17 0.861 1.264 -0.549 0.023 -0.065 0.077 -0.567 0.168 -2.189 0.096
H18 2.167 2.134 0.309 0.029 0.170 -0.091 -2.191 -1.847 0.536 0.213
H19 0.089 -2.227 1.073 0.063 -0.044 0.118 -0.909 0.884 -0.368 0.070
H20 -1.765 -1.843 0.785 -0.072 -0.091 -0.076 2.498 0.999 0.646 0.160
H21 1.445 -2.056 -1.041 0.045 0.063 -0.055 -0.168 -0.304 0.267 0.021
H22 1.724 -1.431 -3.464 0.021 0.165 -0.082 0.132 -0.651 0.724 0.082
H23 -0.075 -0.226 -4.573 -0.033 0.110 0.031 0.375 -0.421 -0.367 0.035
H24 -2.035 0.430 -3.256 0.057 0.043 0.162 0.674 -0.603 -0.825 0.061
H25 -2.319 -0.121 -1.097 0.062 0.011 -0.078 -1.775 0.894 1.109 0.093
H26 -1.841 2.466 2.325 -0.131 0.079 -0.043 2.322 -1.990 1.516 0.263
H27 -0.138 1.845 3.075 -0.017 -0.001 0.116 1.397 0.107 -0.625 0.048
H28 -1.611 1.473 3.844 -0.006 0.040 0.009 -0.184 0.020 0.265 -0.002

Sum of the work: 5.722 eV. Energy above the relaxed shape: 5.782 eV

C#Cc1cccnc1ON=O

atom x y z dx dy dz Fx Fy Fz work
C1 -0.651 2.774 1.277 -0.235 -0.011 -0.270 2.938 -0.185 3.401 0.803
C2 0.110 1.730 1.200 0.226 -0.013 0.182 -2.761 4.734 -0.541 0.392
C3 0.517 0.638 0.463 0.252 0.120 0.067 -16.042 1.696 0.742 1.895
C4 1.511 0.069 0.130 -0.090 -0.095 -0.105 12.638 10.899 5.284 1.364
C5 1.801 -1.011 -0.300 -0.119 0.017 0.101 12.065 -10.826 -6.284 1.127
C6 0.920 -1.778 -0.851 0.036 0.056 -0.005 0.152 -2.678 -0.002 0.072
N7 -0.277 -1.513 -0.529 0.132 0.019 0.150 -8.171 2.519 -0.575 0.558
C8 -0.723 -0.307 -0.119 -0.028 0.082 -0.034 6.129 -0.653 2.007 0.147
O9 -1.995 0.001 0.037 0.009 0.086 -0.077 0.444 -0.362 -0.692 -0.013
N10 -2.687 -0.490 -1.137 0.126 -0.065 -0.004 -6.769 1.468 2.960 0.480
O11 -3.904 -0.320 -0.803 0.030 0.028 0.087 5.032 -1.261 -2.651 0.057
H12 -0.708 3.715 2.065 -0.020 0.016 0.051 -0.308 -2.705 -2.654 0.086
H13 2.455 0.913 0.545 0.084 0.083 -0.054 -1.806 -2.749 -1.180 0.158
H14 3.069 -1.374 -0.528 0.123 -0.047 0.016 -3.869 1.313 0.871 0.262
H15 1.114 -2.703 -1.299 0.027 0.069 0.048 0.330 -1.211 -0.682 0.054

Sum of the work: 7.443 eV. Energy above the relaxed shape: 7.796 eV